**Computed electron affinities of radicals (gas phase, 298.15 K, ±2 kJ/mol)**

{"radical": "C#CC[C](C)C=O", "anion": "C#CC[C-](C)C=O", "electron_affinity_kj_per_mol": 176.6}
{"radical": "[CH2]S(=O)(=O)c1ccc2ccc(N(C)C)cc2n1", "anion": "[CH2-]S(=O)(=O)c1ccc2ccc(N(C)C)cc2n1", "electron_affinity_kj_per_mol": 229.2}
{"radical": "CP(C)[CH]S(=O)(=O)O", "anion": "CP(C)[CH-]S(=O)(=O)O", "electron_affinity_kj_per_mol": 243.6}
{"radical": "[O]c1cnc(Cc2ccccc2)cn1", "anion": "[O-]c1cnc(Cc2ccccc2)cn1", "electron_affinity_kj_per_mol": 287.5}
{"radical": "O=C(O[CH]C(=O)n1cccc1)C1CSOC1(C(=O)CF)[N+](=O)[O-]", "anion": "O=C(O[CH-]C(=O)n1cccc1)C1CSOC1(C(=O)CF)[N+](=O)[O-]", "electron_affinity_kj_per_mol": 292.1}
{"radical": "O=C(OCC(=O)n1cccc1)[C]1CSOC1(C(=O)CF)[N+](=O)[O-]", "anion": "O=C(OCC(=O)n1cccc1)[C-]1CSOC1(C(=O)CF)[N+](=O)[O-]", "electron_affinity_kj_per_mol": 306.6}
{"radical": "[C]#CCC(C)C=O", "anion": "[C-]#CCC(C)C=O", "electron_affinity_kj_per_mol": 311.1}
{"radical": "N#Cc1cccc(S(=O)(=O)[N]CCO)c1", "anion": "N#Cc1cccc(S(=O)(=O)[N-]CCO)c1", "electron_affinity_kj_per_mol": 362.3}
{"radical": "CP(C)CS([O])(=O)=O", "anion": "CP(C)CS(=O)(=O)[O-]", "electron_affinity_kj_per_mol": 449.9}